Calculated enthalpies of isomers (gas phase, 298.15 K):

C4H6BrCl (±0.7 kJ/mol):

| isomer | relative enthalpy (kJ/mol) |
| --- | --- |
| ClCC/C=C/Br | 3 |
| ClCC/C=C\Br | 0 |

C8H14O (±1.7 kJ/mol):

| isomer | relative enthalpy (kJ/mol) |
| --- | --- |
| CC[C@@H]1CC[C@H]1[C@H]1CO1 | 195 |
| C=CC[C@@H]1CC[C@H]1OC | 190 |
| C=C(C)[C@@H]1CC[C@H]1OC | 174 |
| O[C@@H]1CC[C@H]1C1CCC1 | 168 |
| C=CC[C@@H]1CC[C@H]1CO | 159 |
| O[C@@H]1C[C@H]2CCC[C@@H]1C2 | 0 |